Reaction energies (computed, gas phase, 298.15 K, from a machine-learned potential, ±0.8 kcal/mol)

reaction,type,reaction enthalpy (kcal/mol)
CSN1CCC(Cl)CC1=O → CSN1CC=CCC1=O + Cl (hydrogen chloride),loss of hydrogen chloride,14.9
CC12CCCCCC1CCCC2(CO)NO → CC12CCCCCC1CCCC2(C=O)NO + [H][H] (hydrogen),loss of hydrogen from the alcohol,20.6
C#Cc1cc2cccc(C(=O)OC)c2[nH]1 + ClCl (chlorine) → C#Cc1cc2cc(Cl)cc(C(=O)OC)c2[nH]1 + Cl (hydrogen chloride),chlorination of the aromatic ring,-28.6